Calculated conformers (gas phase, atoms numbered as in the SMILES, hydrogens last, machine-learned potential, ±0.4 kJ/mol):

**C[Si](C)(C)C1=CCC[C@H]1Oc1ccccc1**

| conformer | shape | energy above the lowest (kJ/mol) |
| --- | --- | --- |
| 1 | C1-Si2-C5-C6 17°; C8-C9-O10-C11 -80°; C9-O10-C11-C12 -175° | 0.00 |
| 2 | C1-Si2-C5-C6 5°; C8-C9-O10-C11 -80°; C9-O10-C11-C12 5° | 0.41 |
| 3 | C1-Si2-C5-C6 139°; C8-C9-O10-C11 -79°; C9-O10-C11-C12 6° | 0.74 |

**NC[P@H]c1ccco1**

| conformer | shape | energy above the lowest (kJ/mol) |
| --- | --- | --- |
| 1 | H9-N1-C2-P3 60°; N1-C2-P3-C4 -70°; C2-P3-C4-C5 121° | 0.00 |
| 2 | H9-N1-C2-P3 55°; N1-C2-P3-C4 169°; C2-P3-C4-C5 126° | 2.92 |
| 3 | H9-N1-C2-P3 -175°; N1-C2-P3-C4 -69°; C2-P3-C4-C5 120° | 3.92 |
| 4 | H9-N1-C2-P3 -174°; N1-C2-P3-C4 174°; C2-P3-C4-C5 129° | 4.82 |
| 5 | H9-N1-C2-P3 -65°; N1-C2-P3-C4 -81°; C2-P3-C4-C5 129° | 5.27 |

16
NC[P@H]c1ccco1 conformer 1, 0.00 kJ/mol
N 1.791 1.637 -0.698
C 0.617 2.092 0.033
P 0.182 1.007 1.487
C -0.397 -0.445 0.592
C 0.043 -1.734 0.627
C -0.735 -2.468 -0.320
C -1.593 -1.571 -0.865
O -1.407 -0.337 -0.334
H 1.632 0.706 -1.064
H 2.590 1.572 -0.080
H -0.225 2.154 -0.654
H 0.802 3.095 0.418
H -1.090 1.561 1.759
H 0.827 -2.105 1.265
H -0.669 -3.514 -0.559
H -2.366 -1.651 -1.607

16
NC[P@H]c1ccco1 conformer 2, 2.92 kJ/mol
N 0.271 2.213 -2.481
C -0.196 1.363 -1.393
P 0.804 -0.198 -1.199
C 0.196 -0.794 0.388
C -0.336 -2.000 0.733
C -0.682 -1.923 2.117
C -0.336 -0.675 2.514
O 0.197 0.032 1.486
H 0.296 1.699 -3.352
H 1.214 2.533 -2.302
H -0.194 1.934 -0.467
H -1.226 1.067 -1.589
H 1.971 0.435 -0.711
H -0.457 -2.839 0.070
H -1.122 -2.689 2.730
H -0.399 -0.159 3.455

16
NC[P@H]c1ccco1 conformer 3, 3.92 kJ/mol
N 1.527 -0.622 1.741
C 2.014 0.299 0.719
P 0.746 1.634 0.502
C -0.553 0.646 -0.267
C -1.830 0.407 0.144
C -2.412 -0.493 -0.802
C -1.445 -0.738 -1.720
O -0.307 -0.064 -1.419
H 2.225 -1.322 1.950
H 0.709 -1.112 1.403
H 2.243 -0.168 -0.243
H 2.920 0.784 1.086
H 1.277 2.155 -0.701
H -2.290 0.831 1.019
H -3.409 -0.897 -0.801
H -1.414 -1.338 -2.611

16
NC[P@H]c1ccco1 conformer 4, 4.82 kJ/mol
N 1.047 2.671 1.597
C 0.250 1.593 1.019
P 1.324 0.683 -0.187
C 0.212 -0.666 -0.622
C -0.183 -1.126 -1.842
C -1.084 -2.211 -1.607
C -1.174 -2.330 -0.260
O -0.400 -1.406 0.361
H 0.535 3.142 2.330
H 1.270 3.363 0.894
H -0.069 0.920 1.812
H -0.645 1.920 0.477
H 2.093 -0.012 0.770
H 0.140 -0.733 -2.789
H -1.592 -2.816 -2.336
H -1.722 -2.993 0.383

**C#CCCSSC**

| conformer | shape | energy above the lowest (kJ/mol) |
| --- | --- | --- |
| 1 | C2-C3-C4-S5 -180°; C3-C4-S5-S6 67°; C4-S5-S6-C7 86° | 0.00 |
| 2 | C2-C3-C4-S5 61°; C3-C4-S5-S6 59°; C4-S5-S6-C7 -96° | 1.43 |
| 3 | C2-C3-C4-S5 -177°; C3-C4-S5-S6 -64°; C4-S5-S6-C7 96° | 2.09 |
| 4 | C2-C3-C4-S5 -67°; C3-C4-S5-S6 -69°; C4-S5-S6-C7 -85° | 3.24 |
| 5 | C2-C3-C4-S5 -179°; C3-C4-S5-S6 -179°; C4-S5-S6-C7 -85° | 5.76 |

15
C#CCCSSC conformer 1, 0.00 kJ/mol
C -3.223 1.323 -0.959
C -2.243 1.212 -0.265
C -1.023 1.077 0.528
C 0.200 0.908 -0.367
S 1.742 0.731 0.568
S 1.512 -1.063 1.493
C 2.091 -2.222 0.231
H -4.095 1.422 -1.554
H -1.106 0.211 1.186
H -0.892 1.955 1.162
H 0.352 1.794 -0.985
H 0.079 0.053 -1.032
H 2.048 -3.212 0.683
H 3.114 -1.990 -0.047
H 1.445 -2.198 -0.642

15
C#CCCSSC conformer 2, 1.43 kJ/mol
C 1.081 0.483 -2.292
C 0.596 0.907 -1.273
C -0.017 1.407 -0.046
C -1.484 1.015 0.097
S -1.801 -0.770 0.152
S -0.733 -1.380 1.769
C 0.824 -1.941 1.032
H 1.505 0.108 -3.190
H 0.532 1.036 0.821
H 0.057 2.496 -0.023
H -2.061 1.359 -0.763
H -1.899 1.467 0.996
H 1.427 -2.318 1.858
H 1.344 -1.127 0.536
H 0.631 -2.743 0.326

15
C#CCCSSC conformer 3, 2.09 kJ/mol
C -0.766 -1.010 -3.292
C -0.375 -0.633 -2.216
C 0.074 -0.139 -0.916
C -0.629 1.163 -0.545
S -0.056 1.884 1.016
S -0.591 0.494 2.400
C 0.924 -0.473 2.617
H -1.103 -1.349 -4.239
H -0.141 -0.888 -0.152
H 1.153 0.017 -0.932
H -1.706 1.016 -0.493
H -0.426 1.934 -1.289
H 1.743 0.181 2.903
H 1.179 -1.022 1.715
H 0.720 -1.174 3.425

15
C#CCCSSC conformer 4, 3.24 kJ/mol
C -1.402 0.298 -3.324
C -1.153 -0.243 -2.277
C -0.871 -0.874 -0.990
C -0.970 0.104 0.176
S 0.304 1.396 0.157
S 1.991 0.336 0.555
C 1.984 0.267 2.362
H -1.611 0.773 -4.250
H -1.578 -1.690 -0.828
H 0.128 -1.313 -1.004
H -0.910 -0.428 1.124
H -1.917 0.645 0.147
H 2.880 -0.280 2.652
H 1.107 -0.262 2.726
H 2.018 1.271 2.774